## Computed acidities (isolated molecules, 298.15 K, machine-learned potential, ±0.6 kcal/mol)

### C=CC(SC=CN(C)C)C(C)=O

ion formed,atom,deprotonation enthalpy (kcal/mol)
C=C[C-](SC=CN(C)C)C(C)=O,C,348.5
C=CC(SC=CN(C)C)C([CH2-])=O,C,361.5

### C=CC(SC=CO)C(=O)OC

ion formed,atom,deprotonation enthalpy (kcal/mol)
C=C[C-](SC=CO)C(=O)OC,C,341.0
C=CC(SC=C[O-])C(=O)OC,O,341.4

### C=CC(SC=CO)c1ccc(C#N)cc1

ion formed,atom,deprotonation enthalpy (kcal/mol)
C=CC(SC=C[O-])c1ccc(C#N)cc1,O,335.5

### C=CC(SC=COC(C)=O)S(C)(=O)=O

ion formed,atom,deprotonation enthalpy (kcal/mol)
C=C[C-](SC=COC(C)=O)S(C)(=O)=O,C,340.1
C=CC(SC=COC([CH2-])=O)S(C)(=O)=O,C,352.4
C=CC(SC=COC(C)=O)S([CH2-])(=O)=O,C,356.9